Bond dissociation enthalpies, computed (gas phase, 298.15 K, some bonds left out, ±0.4 kcal/mol):

NC(=O)CC(N)CO

bond	radicals formed	bond dissociation enthalpy (kcal/mol)
C-C	N[CH]CC(N)=O + [CH2]O	81.6
C-C	[CH2]C(N)=O + N[CH]CO	82.6
C-N	NC(=O)C[CH]CO + amino radical, [NH2]	87.3
C-C	N[C]=O + [CH2]C(N)CO	88.8
C-H	N[C](CO)CC(N)=O + hydrogen atom, [H]	91.8
C-H	NC(=O)CC(N)[CH]O + hydrogen atom, [H]	93.6
C-H	NC(=O)[CH]C(N)CO + hydrogen atom, [H]	96.0
C-O	[CH2]C(N)CC(N)=O + hydroxyl radical, [OH]	96.5
C-N	amino radical, [NH2] + NC(CO)C[C]=O	99.5
N-H	[NH]C(CO)CC(N)=O + hydrogen atom, [H]	101.7
O-H	NC(=O)CC(N)C[O] + hydrogen atom, [H]	105.8
N-H	[NH]C(=O)CC(N)CO + hydrogen atom, [H]	114.0

CN(C)CBC=O

bond	radicals formed	bond dissociation enthalpy (kcal/mol)
C-H	CN(C)CB[C]=O + hydrogen atom, [H]	57.6
C-H	CN(C)[CH]BC=O + hydrogen atom, [H]	64.4
C-N	C[N]C + [CH2]BC=O	69.8
C-N	methyl radical, [CH3] + C[N]CBC=O	77.5
C-B	[BH]CN(C)C + formyl radical, [CH]=O	87.7
C-H	[CH2]N(C)CBC=O + hydrogen atom, [H]	93.2

NC1CC(NO)CO1

bond	radicals formed	bond dissociation enthalpy (kcal/mol)
N-O	[NH]C1COC(N)C1 + hydroxyl radical, [OH]	63.6
C-N	NC1C[CH]CO1 + [NH]O	69.6
O-H	NC1CC(N[O])CO1 + hydrogen atom, [H]	76.0
N-H	NC1CC([N]O)CO1 + hydrogen atom, [H]	81.5
C-N	amino radical, [NH2] + ONC1C[CH]OC1	87.5
C-H	NC1CC(NO)[CH]O1 + hydrogen atom, [H]	92.8
C-H	N[C]1CC(NO)CO1 + hydrogen atom, [H]	93.7
C-H	NC1C[C](NO)CO1 + hydrogen atom, [H]	94.9
C-H	NC1[CH]C(NO)CO1 + hydrogen atom, [H]	99.8
N-H	[NH]C1CC(NO)CO1 + hydrogen atom, [H]	102.6

C=CCC(=O)CO

bond	radicals formed	bond dissociation enthalpy (kcal/mol)
C-C	allyl radical, [CH2]C=C + O=[C]CO	71.5
C-H	C=C[CH]C(=O)CO + hydrogen atom, [H]	80.1
C-H	C=CCC(=O)[CH]O + hydrogen atom, [H]	80.7
C-C	C=CC[C]=O + [CH2]O	82.3
C-O	[CH2]C(=O)CC=C + hydroxyl radical, [OH]	90.1
C-C	vinyl radical, [CH]=C + [CH2]C(=O)CO	94.1
O-H	C=CCC(=O)C[O] + hydrogen atom, [H]	107.6
C-H	C=[C]CC(=O)CO + hydrogen atom, [H]	108.5
C-H	[CH]=CCC(=O)CO + hydrogen atom, [H]	111.2

NC(=O)COCF

bond	radicals formed	bond dissociation enthalpy (kcal/mol)
C-O	[CH2]C(N)=O + [O]CF	80.5
C-C	N[C]=O + [CH2]OCF	85.7
C-H	NC(=O)[CH]OCF + hydrogen atom, [H]	91.5
C-O	NC(=O)C[O] + [CH2]F	93.0
C-H	NC(=O)CO[CH]F + hydrogen atom, [H]	99.7
C-N	amino radical, [NH2] + O=[C]COCF	100.8
N-H	[NH]C(=O)COCF + hydrogen atom, [H]	114.6
C-F	[CH2]OCC(N)=O + fluorine atom, [F]	115.7

CN(C)CN(C)C=O

bond	radicals formed	bond dissociation enthalpy (kcal/mol)
C-N	C[N]C + [CH2]N(C)C=O	75.4
C-N	methyl radical, [CH3] + C[N]CN(C)C=O	79.9
C-N	[CH2]N(C)C + C[N]C=O	88.1
C-H	CN(C)[CH]N(C)C=O + hydrogen atom, [H]	92.8
C-N	CN(C)C[N]C=O + methyl radical, [CH3]	92.9
C-H	[CH2]N(C=O)CN(C)C + hydrogen atom, [H]	94.1
C-H	CN(C)CN(C)[C]=O + hydrogen atom, [H]	94.2
C-H	[CH2]N(C)CN(C)C=O + hydrogen atom, [H]	94.3
C-N	C[N]CN(C)C + formyl radical, [CH]=O	94.5

NNC1CCSC1

bond	radicals formed	bond dissociation enthalpy (kcal/mol)
N-N	amino radical, [NH2] + [NH]C1CCSC1	64.7
C-N	[NH]N + [CH]1CCSC1	66.3
N-H	N[N]C1CCSC1 + hydrogen atom, [H]	79.6
N-H	[NH]NC1CCSC1 + hydrogen atom, [H]	80.1
C-H	NNC1[CH]SCC1 + hydrogen atom, [H]	90.3
C-H	NNC1C[CH]SC1 + hydrogen atom, [H]	91.5
C-H	NN[C]1CCSC1 + hydrogen atom, [H]	92.2
C-H	NNC1[CH]CSC1 + hydrogen atom, [H]	100.0

Nc1cc[nH]c1

bond	radicals formed	bond dissociation enthalpy (kcal/mol)
N-H	NC1=C[N]C=C1 + hydrogen atom, [H]	84.6
N-H	[NH]c1cc[nH]c1 + hydrogen atom, [H]	85.2
C-N	amino radical, [NH2] + [c]1cc[nH]c1	105.5
C-H	Nc1[c][nH]cc1 + hydrogen atom, [H]	113.3
C-H	Nc1c[c][nH]c1 + hydrogen atom, [H]	119.5
C-H	Nc1[c]c[nH]c1 + hydrogen atom, [H]	119.7